**Computed geometry (isolated molecules, Å, at the energy minimum)**

**CC(C)(CC#N)N(N)c1cnc(C(=O)O)cc1[C@@H](N)C(=O)OC=O, C14H17N5O5**

Rotational constants (GHz): 0.300, 0.194, 0.156

41
C14H17N5O5
C 1.1338 -2.2990 -0.3857
C 1.7257 -1.1142 -1.1394
C 3.2067 -0.9733 -0.7888
C 1.6140 -1.3481 -2.6578
C 0.2198 -1.5078 -3.0655
N -0.8972 -1.6365 -3.3374
N 0.9247 0.0961 -0.8620
N 1.4930 1.2453 -1.4845
C 0.5010 0.3120 0.4866
C 1.3855 0.7407 1.4843
N 1.0416 0.9727 2.7438
C -0.2423 0.7824 3.0644
C -0.5877 1.0426 4.4988
O 0.1904 1.3619 5.3527
O -1.9078 0.8719 4.7328
C -1.2085 0.3723 2.1546
C -0.8385 0.1369 0.8331
C -1.8916 -0.2722 -0.1828
N -2.9280 -1.0874 0.4226
C -2.5393 0.9553 -0.7852
O -3.7130 1.1557 -0.8829
O -1.5727 1.8132 -1.2563
C -1.9725 2.9615 -1.9015
O -1.1479 3.6982 -2.3392
H 1.6649 -3.2065 -0.6713
H 1.2413 -2.1718 0.6901
H 0.0786 -2.4360 -0.6195
H 3.7536 -1.8569 -1.1184
H 3.6414 -0.1030 -1.2777
H 3.3435 -0.8875 0.2881
H 2.0317 -0.4891 -3.1797
H 2.1729 -2.2390 -2.9429
H 0.7273 1.8610 -1.7298
H 2.0921 1.7507 -0.8383
H 2.4286 0.9088 1.2427
H -2.0340 1.0574 5.6712
H -2.2330 0.2248 2.4584
H -1.3833 -0.7394 -1.0310
H -3.7931 -0.9760 -0.0896
H -2.6674 -2.0628 0.3911
H -3.0542 3.0850 -1.9480

**COP(=O)(OC)Oc1ccc(C(C)=O)o1, C8H11O6P**

Rotational constants (GHz): 1.234, 0.258, 0.248

26
C8H11O6P
C -1.0133 -0.2242 3.9097
O 0.0676 -0.7413 3.1135
P -0.2267 -1.1770 1.6420
O -1.4677 -1.9024 1.4181
O 1.0933 -1.8785 1.1923
C 1.2311 -3.2946 1.4028
O -0.1140 0.2259 0.8812
C -0.4094 0.3237 -0.4324
C -1.2395 -0.3544 -1.2688
C -1.0818 0.2906 -2.5303
C -0.1844 1.2986 -2.3549
C 0.3600 2.2983 -3.2748
C 1.3529 3.2822 -2.7182
O 0.0048 2.3053 -4.4378
O 0.2406 1.3203 -1.0436
H -1.8872 -0.8623 3.8101
H -0.6598 -0.2188 4.9339
H -1.2481 0.7891 3.5918
H 2.0858 -3.6056 0.8142
H 0.3328 -3.8088 1.0727
H 1.4129 -3.4921 2.4566
H -1.8672 -1.1826 -0.9972
H -1.5686 0.0550 -3.4596
H 0.9093 3.8392 -1.8937
H 2.2186 2.7548 -2.3187
H 1.6579 3.9595 -3.5088

**Clc1ccc(/C=N\Cc2cccs2)cc1, C12H10ClNS**

Rotational constants (GHz): 1.067, 0.218, 0.190

25
C12H10ClNS
Cl -4.9764 1.3479 -0.3605
C -3.3698 0.8991 -0.8165
C -3.1160 0.5069 -2.1246
C -1.8210 0.1576 -2.4810
C -0.7870 0.1676 -1.5423
C 0.5735 -0.2060 -1.9973
N 1.4672 -0.9046 -1.4184
C 1.2089 -1.5169 -0.1222
C 1.9094 -0.7700 0.9723
C 1.4992 -0.6081 2.2671
C 2.4289 0.1272 3.0542
C 3.5235 0.5095 2.3344
S 3.4315 -0.0164 0.7067
C -1.0645 0.5832 -0.2380
C -2.3530 0.9521 0.1275
H -3.9187 0.4848 -2.8466
H -1.6105 -0.1347 -3.5017
H 0.8367 0.1633 -2.9877
H 0.1469 -1.5908 0.1277
H 1.6096 -2.5301 -0.1816
H 0.5650 -1.0032 2.6393
H 2.2857 0.3652 4.0968
H 4.3693 1.0860 2.6687
H -0.2688 0.6472 0.4914
H -2.5696 1.2831 1.1324

**CC(=O)[C@@H]1C[C@H](Cc2ccccc2)C(=O)O1, C13H14O3**

Rotational constants (GHz): 0.716, 0.475, 0.378

30
C13H14O3
C 2.4080 -0.6926 -0.5956
C 2.6162 0.7939 -0.6028
O 3.6000 1.3373 -0.1540
C 1.4850 1.6547 -1.1368
C 0.4681 1.9569 -0.0197
C -0.8880 1.7752 -0.6922
C -1.9559 1.0326 0.1262
C -1.4930 -0.3109 0.6259
C -0.9804 -0.4515 1.9166
C -0.5021 -1.6774 2.3678
C -0.5348 -2.7864 1.5302
C -1.0554 -2.6622 0.2463
C -1.5319 -1.4352 -0.2030
C -0.5706 1.0280 -1.9760
O -1.3471 0.5486 -2.7491
O 0.7684 0.9602 -2.1645
H 3.2299 -1.1673 -0.0698
H 1.4576 -0.9438 -0.1192
H 2.3500 -1.0574 -1.6205
H 1.9103 2.5605 -1.5645
H 0.5878 1.2405 0.7924
H 0.6211 2.9531 0.3840
H -1.3002 2.7384 -1.0014
H -2.8333 0.9127 -0.5095
H -2.2419 1.6595 0.9715
H -0.9616 0.4064 2.5776
H -0.1098 -1.7654 3.3713
H -0.1668 -3.7408 1.8781
H -1.0949 -3.5227 -0.4070
H -1.9348 -1.3449 -1.2024